# Reaction enthalpies from bond strengths, calculated (isolated molecules, 298.15 K, bond dissociation enthalpies in kcal/mol, from a machine-learned potential, ±0.5 kcal/mol)

CC(=O)CC=CCS(C)(=O)=O + O → CS(=O)(=O)CO + C=CCC(C)=O; broken C-C in CC(=O)CC=CCS(C)(=O)=O 106.3, O-H in O 118.6; formed C-O in CS(=O)(=O)CO 97.1, C-H in C=CCC(C)=O 110.9; ΔH 224.9 - 208.0 = 16.9 kcal/mol

CC(=O)CC=CCl + ClCl → Cl + O=C(CCl)CC=CCl; broken H-C in CC(=O)CC=CCl 96.4, Cl-Cl in ClCl 57.8; formed H-Cl in Cl 103.0, C-Cl in O=C(CCl)CC=CCl 75.8; ΔH 154.2 - 178.8 = -24.6 kcal/mol

CC(=O)CC=CN[N+](=O)[O-] + Cl → O=[N+]([O-])NC=CCCl + CC=O; broken C-C in CC(=O)CC=CN[N+](=O)[O-] 69.2, Cl-H in Cl 103.0; formed C-Cl in O=[N+]([O-])NC=CCCl 67.2, C-H in CC=O 89.1; ΔH 172.2 - 156.3 = 15.9 kcal/mol